Distorted molecules: computed forces (eV/Å, ±0.009) and positions (Å); atoms in the order of the SMILES, hydrogens last

C=C[C@H](N/C=C/C#CC)C(C)=O

Energy above the relaxed shape: 0.48 eV

Forces:
C1 0.01 0.17 2.53
C2 -0.15 -0.53 -1.56
C3 -1.01 1.59 1.94
N4 0.11 1.64 -1.76
C5 -0.39 -1.45 1.27
C6 1.91 -0.16 -1.62
C7 0.66 -0.54 -0.24
C8 -2.57 1.93 1.04
C9 3.10 1.06 0.28
C10 -0.44 -0.22 -1.28
C11 1.24 -0.56 -0.99
O12 0.26 -0.65 1.18
H13 0.21 -0.02 -0.23
H14 0.03 0.06 -1.60
H15 -0.05 -0.03 0.23
H16 -0.18 -0.65 -0.22
H17 -0.03 -0.22 0.47
H18 0.27 0.22 -0.38
H19 -0.73 -0.26 0.88
H20 -0.98 -0.05 -0.68
H21 -0.20 -0.21 0.10
H22 -0.69 -1.69 -0.21
H23 -0.12 0.35 0.08
H24 -0.21 0.33 0.56
H25 -0.05 -0.10 0.22

Positions:
C1 0.10 1.44 2.11
C2 -1.02 0.96 1.62
C3 -1.24 0.82 0.09
N4 -0.09 1.15 -0.64
C5 0.86 0.24 -0.99
C6 0.98 -0.94 -0.33
C7 2.04 -1.87 -0.68
C8 2.94 -2.64 -0.99
C9 3.95 -3.60 -1.26
C10 -2.39 1.82 -0.27
C11 -3.72 1.70 0.51
O12 -2.30 2.58 -1.23
H13 0.89 1.82 1.50
H14 0.21 1.49 3.24
H15 -1.82 0.58 2.24
H16 -1.62 -0.17 -0.11
H17 -0.28 1.84 -1.37
H18 1.53 0.50 -1.77
H19 0.37 -1.18 0.49
H20 4.74 -3.62 -0.45
H21 4.51 -3.30 -2.16
H22 3.59 -4.56 -1.40
H23 -4.50 2.12 -0.10
H24 -3.60 2.17 1.46
H25 -3.92 0.64 0.65

C=CC[C@H]1C(=O)NC(=O)[C@H]1CC

Energy above the relaxed shape: 4.00 eV

Forces:
C1 -7.01 0.86 -1.09
C2 1.35 1.99 -1.06
C3 -3.92 -2.09 -0.51
C4 -0.54 1.09 -4.07
C5 2.78 0.73 -0.46
O6 -1.04 -1.69 -0.02
N7 -2.17 1.25 0.41
C8 6.82 2.07 0.21
O9 -5.01 -3.01 -0.08
C10 -0.68 -0.79 0.44
C11 8.36 -0.02 2.97
C12 -12.38 0.46 -3.07
H13 3.31 0.11 1.53
H14 2.72 -1.97 -0.99
H15 0.53 -0.64 0.82
H16 0.76 1.03 -0.19
H17 0.88 0.17 2.02
H18 0.30 0.15 2.64
H19 0.36 0.12 -0.18
H20 0.03 0.23 -0.40
H21 -5.67 2.13 1.39
H22 0.59 -0.86 -1.71
H23 1.33 -0.64 1.53
H24 8.51 -2.17 -2.92
H25 -0.22 1.47 2.78

Positions:
C1 -1.98 0.70 1.95
C2 -2.43 -0.16 0.99
C3 -1.46 -1.04 0.18
C4 -0.05 -1.03 0.65
C5 0.67 -2.19 0.05
O6 0.36 -3.32 -0.09
N7 1.99 -1.73 -0.30
C8 2.03 -0.35 -0.22
O9 3.16 0.33 -0.28
C10 0.71 0.22 0.09
C11 0.09 0.96 -1.20
C12 1.13 2.21 -1.30
H13 -1.04 0.69 2.30
H14 -2.84 1.46 2.40
H15 -3.39 0.07 0.48
H16 -1.89 -2.09 0.33
H17 -1.68 -0.92 -0.96
H18 -0.03 -1.21 1.66
H19 2.72 -2.37 -0.53
H20 0.83 0.94 0.91
H21 -0.82 1.09 -0.94
H22 0.07 0.29 -2.00
H23 0.57 2.75 -2.23
H24 1.97 2.08 -1.65
H25 1.06 2.98 -0.64

CC(C)(C)[C@H](Cl)CCF

Energy above the relaxed shape: 8.15 eV

Forces:
C1 -1.61 3.10 3.26
C2 -3.21 4.26 2.35
C3 10.66 14.58 -4.33
C4 -10.41 -4.10 2.95
C5 -6.91 0.14 5.21
Cl6 0.53 -0.70 -0.12
C7 3.98 -3.68 -7.78
C8 -6.02 -4.91 -2.52
F9 0.06 1.21 0.62
H10 0.27 -0.05 -0.41
H11 0.11 -1.54 -2.01
H12 0.57 -1.45 -0.21
H13 -1.45 -1.81 -2.17
H14 -3.23 1.47 -2.01
H15 -3.71 -14.10 7.20
H16 9.30 -1.31 -4.55
H17 0.97 0.31 -1.43
H18 0.94 3.02 2.98
H19 2.57 0.35 -0.27
H20 1.86 2.35 0.92
H21 0.01 0.50 1.44
H22 2.15 -0.15 0.39
H23 2.59 2.51 0.49

Positions:
C1 0.49 1.67 0.28
C2 -0.09 0.30 0.74
C3 -1.54 0.55 1.68
C4 0.98 -0.19 1.66
C5 -0.48 -0.41 -0.49
Cl6 -1.45 -1.91 0.07
C7 0.65 -0.73 -1.13
C8 0.28 -1.13 -2.53
F9 -0.59 -0.24 -3.18
H10 1.48 1.62 -0.14
H11 0.61 2.31 1.30
H12 -0.17 2.43 -0.24
H13 -1.05 1.32 2.56
H14 -2.07 1.16 1.10
H15 -1.65 -0.18 2.09
H16 1.71 -0.33 1.13
H17 0.56 -1.20 2.06
H18 0.88 0.12 2.60
H19 -1.46 0.00 -0.92
H20 1.17 0.08 -1.53
H21 1.29 -1.59 -0.95
H22 0.83 -1.42 -3.39
H23 -0.56 -2.17 -2.51